Conformers (calculated, isolated molecules, atoms numbered as in the SMILES, hydrogens last, ±0.1 kcal/mol)

CC(=O)Nc1nc(C#N)ns1

conformer	shape	ΔE (kcal/mol)
1	C1-C2-N4-C5 -179°; C2-N4-C5-N6 -180°	0.00
2	C1-C2-N4-C5 1°; C2-N4-C5-N6 179°	6.66
3	C1-C2-N4-C5 0°; C2-N4-C5-N6 0°	6.83

COc1nnc2cc3scnc3cc2n1

conformer	shape	ΔE (kcal/mol)
1	C1-O2-C3-N4 180°	0.00
2	C1-O2-C3-N4 -1°	1.75

COC#CCc1cccs1

conformer	shape	ΔE (kcal/mol)
1	C4-C5-C6-C7 145°	0.00
2	C4-C5-C6-C7 -143°	0.01
3	C4-C5-C6-C7 139°	0.14
4	C4-C5-C6-C7 -142°	0.17
5	C4-C5-C6-C7 -138°	0.18